**Electron affinities of radicals (calculated, gas phase, 298.15 K, ±0.5 kcal/mol)**

radical	anion	electron affinity (kcal/mol)
[CH2]C(=O)c1cocc1C(=O)OC	[CH2-]C(=O)c1cocc1C(=O)OC	48.4
COC(=O)c1cocc1C([NH])=O	COC(=O)c1cocc1C([NH-])=O	71.6
COC(=O)c1cocc1C[O]	COC(=O)c1cocc1C[O-]	49.8